# Conformers (computed, isolated molecules, atoms numbered as in the SMILES, hydrogens last, ±0.1 kcal/mol)

## CN(c1ccnnn1)[C@H]1CC[C@H]2C[C@H]3CC[C@H]3[C@H]2CCN1

{"conformer": "1", "shape": "C1-N2-C3-C4 10°; C1-N2-C9-C10 -32°", "relative_energy_kcal_per_mol": 0.00}
{"conformer": "2", "shape": "C1-N2-C3-C4 -10°; C1-N2-C9-C10 -67°", "relative_energy_kcal_per_mol": 0.93}
{"conformer": "3", "shape": "C1-N2-C3-C4 13°; C1-N2-C9-C10 -52°", "relative_energy_kcal_per_mol": 1.09}
{"conformer": "4", "shape": "C1-N2-C3-C4 172°; C1-N2-C9-C10 -66°", "relative_energy_kcal_per_mol": 1.98}

## CN(c1ccnnn1)[C@H]1CC[C@H]2C[C@H]3CC[C@@H]3[C@@H]2CCN1

{"conformer": "1", "shape": "C1-N2-C3-C4 169°; C1-N2-C9-C10 -87°", "relative_energy_kcal_per_mol": 0.00}
{"conformer": "2", "shape": "C1-N2-C3-C4 -9°; C1-N2-C9-C10 -89°", "relative_energy_kcal_per_mol": 0.50}
{"conformer": "3", "shape": "C1-N2-C3-C4 14°; C1-N2-C9-C10 -46°", "relative_energy_kcal_per_mol": 0.84}
{"conformer": "4", "shape": "C1-N2-C3-C4 -18°; C1-N2-C9-C10 140°", "relative_energy_kcal_per_mol": 0.91}
{"conformer": "5", "shape": "C1-N2-C3-C4 -168°; C1-N2-C9-C10 -40°", "relative_energy_kcal_per_mol": 1.54}

## CN(c1ccnnn1)[C@H]1OCS[C@H]2CCNC[C@H]12

{"conformer": "1", "shape": "C1-N2-C3-C4 -2°; C1-N2-C9-O10 -52°; N2 on C9 equatorial; C14 on C13 equatorial; C17 on C18 equatorial; S12 on C13 equatorial; C9 on C18 equatorial", "relative_energy_kcal_per_mol": 0.00}
{"conformer": "2", "shape": "C1-N2-C3-C4 158°; C1-N2-C9-O10 -77°; N2 on C9 equatorial; C14 on C13 equatorial; C17 on C18 equatorial; S12 on C13 equatorial; C9 on C18 equatorial", "relative_energy_kcal_per_mol": 1.38}
{"conformer": "3", "shape": "C1-N2-C3-C4 -172°; C1-N2-C9-O10 124°; N2 on C9 equatorial; C14 on C13 equatorial; C17 on C18 equatorial; S12 on C13 equatorial; C9 on C18 equatorial", "relative_energy_kcal_per_mol": 1.91}

## CN(c1ccnnn1)[C@H]1OCS[C@@H]2CCNC[C@H]21

{"conformer": "1", "shape": "C1-N2-C3-C4 0°; C1-N2-C9-O10 -43°", "relative_energy_kcal_per_mol": 0.00}
{"conformer": "2", "shape": "C1-N2-C3-C4 0°; C1-N2-C9-O10 -42°", "relative_energy_kcal_per_mol": 0.00}
{"conformer": "3", "shape": "C1-N2-C3-C4 176°; C1-N2-C9-O10 -57°", "relative_energy_kcal_per_mol": 2.45}
{"conformer": "4", "shape": "C1-N2-C3-C4 11°; C1-N2-C9-O10 -35°", "relative_energy_kcal_per_mol": 2.82}
{"conformer": "5", "shape": "C1-N2-C3-C4 -171°; C1-N2-C9-O10 -38°", "relative_energy_kcal_per_mol": 4.00}

## CN(c1ccnnn1)[C@H]1OCS[C@@H]2CCNC[C@@H]21

{"conformer": "1", "shape": "C1-N2-C3-C4 -176°; C1-N2-C9-O10 -47°; N2 on C9 equatorial; C14 on C13 axial; C17 on C18 equatorial; S12 on C13 equatorial; C9 on C18 axial", "relative_energy_kcal_per_mol": 0.00}
{"conformer": "2", "shape": "C1-N2-C3-C4 -11°; C1-N2-C9-O10 -61°; N2 on C9 equatorial; C14 on C13 axial; C17 on C18 equatorial; S12 on C13 equatorial; C9 on C18 axial", "relative_energy_kcal_per_mol": 0.69}
{"conformer": "3", "shape": "C1-N2-C3-C4 -5°; C1-N2-C9-O10 -53°", "relative_energy_kcal_per_mol": 5.62}
{"conformer": "4", "shape": "C1-N2-C3-C4 -8°; C1-N2-C9-O10 -54°", "relative_energy_kcal_per_mol": 5.81}

## CN(c1ccnnn1)c1ccc[nH]1

{"conformer": "1", "shape": "C1-N2-C3-C4 5°; C1-N2-C9-C10 -7°; hydrogen bond N13-H···N8 1.98 Å", "relative_energy_kcal_per_mol": 0.00}
{"conformer": "2", "shape": "C1-N2-C3-C4 -175°; C1-N2-C9-C10 83°", "relative_energy_kcal_per_mol": 0.43}
{"conformer": "3", "shape": "C1-N2-C3-C4 -175°; C1-N2-C9-C10 79°", "relative_energy_kcal_per_mol": 0.45}